# Geometry and vibrations of CN(C)CC=C=C[C@H]1CO1, C8H13NO (computed, gas phase, Å, at the energy minimum)

23
C8H13NO
N -2.43 0.56 -0.29
C 2.22 0.12 0.32
H -3.62 -1.03 0.47
H -3.81 -0.67 -1.26
C -1.30 -0.29 -0.63
H 2.46 0.63 1.25
H 4.95 0.23 0.72
H 2.98 -1.33 -1.12
H 5.42 -0.97 -0.59
H -2.15 0.45 1.81
C -3.65 -0.22 -0.28
C 1.08 0.33 -0.29
H -4.49 0.42 -0.05
H -1.56 -0.83 -1.54
C -2.23 1.19 1.00
C -0.06 0.53 -0.90
C 4.66 -0.61 0.10
H -1.33 1.79 0.99
C 3.25 -0.81 -0.21
H -3.08 1.85 1.21
H -1.09 -1.03 0.15
H -0.15 1.32 -1.63
O 3.91 -1.62 0.77

Frequencies (harmonic, cm-1): 34, 48, 82, 94, 139, 213, 254, 270, 299, 339, 382, 396, 428, 510, 515, 567, 748, 839, 853, 872, 900, 943, 973, 1047, 1068, 1074, 1096, 1121, 1130, 1155, 1164, 1180, 1192, 1213, 1261, 1280, 1301, 1308, 1370, 1405, 1442, 1469, 1491, 1491, 1494, 1506, 1507, 1518, 1534, 2027, 2938, 2940, 2946, 3057, 3077, 3086, 3108, 3125, 3135, 3150, 3151, 3158, 3204
Zero-point energy: 518.1 kJ/mol
Entropy at 298.15 K (vibrations below 60 cm^-1 counted as 60): 438.9 J/(mol K)
Rotational constants (GHz): 4.437, 0.415, 0.410